Geometry and vibrations, computed (isolated molecules, Å, at the energy minimum)

C[C@H]1C[C@@H]2CCNC[C@H]21, C8H15N:

Harmonic vibrations (cm^-1): 148, 167, 223, 258, 309, 331, 379, 397, 453, 502, 546, 671, 758, 792, 821, 873, 890, 908, 943, 971, 1001, 1012, 1022, 1069, 1089, 1135, 1158, 1163, 1170, 1195, 1203, 1216, 1255, 1272, 1277, 1282, 1313, 1327, 1342, 1378, 1390, 1418, 1421, 1434, 1483, 1490, 1494, 1504, 1505, 1507, 1513, 2934, 2951, 3012, 3032, 3034, 3038, 3053, 3067, 3073, 3082, 3089, 3103, 3109, 3115, 3543
Zero-point energy: 583.8 kJ/mol
Entropy at 298.15 K (vibrations below 60 cm^-1 counted as 60): 365.3 J/(mol K)
Rotational constants (GHz): 2.906, 1.334, 1.050

24
C[C@H]1C[C@@H]2CCNC[C@H]21
C 0.5185 0.0265 -0.6129
H -0.7400 2.2162 -1.2078
C 1.2342 -1.1213 0.0548
H 0.5164 -1.9098 0.3265
C -1.4520 -1.1292 -1.8618
C -0.5015 0.6591 0.3259
C -1.1814 1.2615 -0.9220
H -0.1604 0.3536 -2.7183
H -1.8706 -1.4269 -0.9005
C 0.1687 1.2906 1.5222
H 2.0161 -1.5664 -0.5616
C -0.5478 0.0836 -1.7360
H 1.5479 0.5066 3.0072
C 0.9524 0.1401 2.1715
H -2.2676 1.3445 -0.9237
H -0.9073 -1.9828 -2.2662
H 2.4267 -1.1887 1.7211
H 1.2712 0.7857 -0.8427
H -2.2844 -0.9150 -2.5327
N 1.8736 -0.5029 1.2268
H 0.2181 -0.5740 2.5770
H 0.8558 2.0790 1.2090
H -0.5319 1.7081 2.2479
H -1.1548 -0.1382 0.6962

C[C@H]1C[C@@H]2CCNC[C@@H]21, C8H15N:

Harmonic vibrations (cm^-1): 118, 158, 207, 229, 305, 337, 378, 410, 439, 504, 633, 668, 775, 795, 815, 860, 892, 907, 951, 962, 968, 1013, 1044, 1076, 1082, 1117, 1148, 1162, 1174, 1189, 1206, 1238, 1252, 1262, 1267, 1288, 1321, 1345, 1347, 1366, 1394, 1405, 1418, 1426, 1484, 1488, 1494, 1498, 1501, 1504, 1508, 2928, 2930, 3023, 3035, 3038, 3045, 3057, 3062, 3067, 3084, 3088, 3097, 3100, 3108, 3540
Zero-point energy: 583.4 kJ/mol
Entropy at 298.15 K (vibrations below 60 cm^-1 counted as 60): 368.3 J/(mol K)
Rotational constants (GHz): 2.775, 1.392, 1.084

24
C[C@H]1C[C@@H]2CCNC[C@@H]21
H -1.6506 -0.8113 -0.5122
H -0.0748 -3.1376 0.6725
H -0.8407 1.1403 -1.7446
H -0.8550 2.6846 0.6784
H -1.2161 -0.6770 2.0155
H 0.7470 2.9227 1.3935
C -1.1146 0.1594 1.3208
H -2.0904 0.6680 1.2685
H 1.1059 -3.3116 -0.6239
C 0.7432 1.6883 -0.3746
H 1.2357 -1.0202 0.4079
C 0.1028 2.1901 0.9086
H 0.9488 2.5169 -1.0546
H -0.5910 -3.0246 -1.0117
H 0.1309 -1.0393 -2.4448
C -0.1399 0.6503 -1.0683
H 1.7023 1.2413 -0.1062
C 0.6679 -0.5383 -1.6380
N -0.0732 1.0555 1.8094
C -0.7675 -0.3496 -0.0622
C 0.2102 -2.7716 -0.3151
C 0.4445 -1.2784 -0.2973
H -0.3168 1.3824 2.7337
H 1.6914 -0.3404 -1.9551

CC(C)(C)CN(C=O)Cc1ccc([N+](=O)[O-])cc1, C13H18N2O3:

Harmonic vibrations (cm^-1): 16, 28, 40, 54, 64, 93, 122, 140, 184, 235, 259, 265, 272, 289, 309, 316, 328, 345, 377, 386, 396, 417, 423, 439, 486, 526, 550, 639, 656, 704, 719, 757, 762, 818, 856, 866, 879, 902, 913, 937, 954, 958, 961, 983, 990, 1010, 1032, 1036, 1054, 1068, 1121, 1132, 1193, 1199, 1202, 1234, 1252, 1294, 1300, 1324, 1340, 1351, 1380, 1386, 1396, 1402, 1404, 1426, 1434, 1446, 1464, 1482, 1488, 1490, 1496, 1497, 1515, 1516, 1528, 1534, 1585, 1650, 1655, 1738, 2998, 3023, 3025, 3026, 3031, 3075, 3079, 3098, 3101, 3103, 3109, 3110, 3113, 3134, 3179, 3195, 3233, 3234
Zero-point energy: 786.7 kJ/mol
Entropy at 298.15 K (vibrations below 60 cm^-1 counted as 60): 567.0 J/(mol K)
Rotational constants (GHz): 0.823, 0.190, 0.169

36
CC(C)(C)CN(C=O)Cc1ccc([N+](=O)[O-])cc1
C 1.3522 -0.3738 -0.5035
H 1.2292 2.2143 3.8778
H 1.5672 0.6672 -0.7348
O 1.9546 -2.4080 1.2784
C 1.1705 -1.5385 1.6093
C 1.1983 2.5288 1.1711
H -0.7421 3.4349 2.8699
C 0.9328 1.3189 3.3310
H 0.6553 -1.5479 2.5805
H 0.7396 2.8077 0.2202
H -1.5228 2.8142 1.4142
H 1.4682 3.4469 1.6933
C -1.1327 -0.6189 -3.3743
H 0.2671 0.7390 3.9729
C 0.2416 1.7030 2.0262
H -1.7078 1.9610 2.9504
N -2.3528 -2.5304 -4.3147
H 2.2843 -0.9360 -0.5186
H 0.5882 -2.9479 -0.8001
C -1.0080 2.5250 2.3319
H -0.7944 0.7294 0.3956
H -0.9072 -0.1100 1.9308
H -1.6226 0.0070 -4.1031
C -1.3998 -1.9763 -3.3443
C 0.0989 -2.3037 -1.5183
C -0.7981 -2.8332 -2.4327
H -0.0033 0.9526 -2.4583
O -2.5654 -3.7331 -4.2756
C -0.2300 -0.1055 -2.4496
H 1.8308 0.7292 3.1458
H 2.1190 1.9818 0.9676
C -0.2230 0.4420 1.2820
H -1.0316 -3.8858 -2.4554
C 0.3889 -0.9359 -1.5185
O -2.8765 -1.7550 -5.1013
N 0.8312 -0.4635 0.8542

CN(C)CC(=O)/N=C/CN, C6H13N3O:

Harmonic vibrations (cm^-1): 19, 36, 56, 114, 128, 150, 182, 250, 251, 268, 283, 363, 378, 432, 442, 596, 663, 714, 822, 871, 902, 909, 968, 989, 1017, 1069, 1071, 1123, 1152, 1167, 1192, 1204, 1258, 1307, 1309, 1378, 1384, 1395, 1399, 1447, 1470, 1471, 1489, 1492, 1506, 1507, 1520, 1678, 1736, 1769, 2952, 2957, 2982, 3033, 3052, 3072, 3081, 3082, 3094, 3128, 3130, 3504, 3579
Zero-point energy: 520.0 kJ/mol
Entropy at 298.15 K (vibrations below 60 cm^-1 counted as 60): 454.5 J/(mol K)
Rotational constants (GHz): 1.961, 0.736, 0.635

23
CN(C)CC(=O)/N=C/CN
C 2.4382 0.4019 1.9053
H -2.3530 1.1823 -1.9635
H -0.1544 -0.3349 -3.3143
C -0.7201 -0.8476 -2.5386
H -1.3219 1.8739 -0.7033
C -1.3161 1.2649 -1.6057
C -1.4526 -0.7133 -0.2687
N 2.7080 -0.8514 2.5753
H 2.0587 -0.9657 3.3435
H 2.5073 -1.6169 1.9443
O -1.9636 0.5863 1.6892
C 1.0398 0.6011 1.3934
C -1.1498 -0.0477 1.0602
N 0.1481 -0.2890 1.5297
H 2.6629 1.2310 2.5808
H -1.1139 -1.7482 -0.2196
H -2.5403 -0.6962 -0.4183
H -1.7340 -1.0383 -2.9209
H 3.1229 0.5179 1.0619
H -0.2404 -1.8031 -2.3358
H -0.7259 1.7747 -2.3651
N -0.7282 -0.0374 -1.3329
H 0.8283 1.5555 0.9032

C=C/C=C(/CF)C(=O)C1CC1, C9H11FO:

Harmonic vibrations (cm^-1): 39, 61, 85, 96, 158, 176, 234, 242, 277, 298, 344, 358, 447, 588, 660, 670, 760, 769, 815, 849, 887, 904, 932, 945, 971, 1024, 1028, 1052, 1060, 1096, 1106, 1117, 1143, 1173, 1218, 1225, 1247, 1268, 1330, 1350, 1415, 1438, 1461, 1464, 1499, 1505, 1640, 1694, 1706, 3060, 3117, 3149, 3151, 3156, 3169, 3192, 3212, 3245, 3247, 3260
Zero-point energy: 471.2 kJ/mol
Entropy at 298.15 K (vibrations below 60 cm^-1 counted as 60): 444.2 J/(mol K)
Rotational constants (GHz): 1.278, 0.827, 0.535

22
C=C/C=C(/CF)C(=O)C1CC1
C -1.6580 2.1446 -1.0935
F 0.4955 -1.3671 3.3695
C 1.1678 -0.9764 0.7769
H 0.3987 1.3797 -0.7200
O -2.2378 -0.0515 0.6082
H -1.2708 3.1172 -1.3521
C -0.0267 -0.5283 1.2033
C -1.0573 0.1492 0.3688
H 1.7993 -1.4579 1.5142
H 3.5843 -1.7482 -0.0847
H 3.3029 -1.3858 -1.8757
H 1.0508 -0.6160 -1.3815
H -2.1328 0.2315 -2.0672
H -1.3705 -1.3972 2.6182
C -0.6424 1.1025 -0.6897
H -0.7450 0.1857 3.0965
C 1.6902 -0.9564 -0.5790
C -1.3859 1.0086 -2.0110
C 2.9265 -1.3861 -0.8638
H -0.8130 1.1885 -2.9073
H -2.5865 2.1218 -0.5445
C -0.4894 -0.7584 2.6142